## Enthalpies of isomers (computed, gas phase, 298.15 K)

### C8H14ClN3O4 (±0.3 kcal/mol)

isomer: enthalpy above the lowest of these (kcal/mol)
O=[N+]([O-])[C@@H]1C[C@@H](Cl)O[C@@]2(CCO)NNC[C@H]12: 7.2
O=[N+]([O-])[C@@H]1C[C@@H](Cl)O[C@]2(CCO)NNC[C@@H]12: 5.9
O=[N+]([O-])[C@@H]1C[C@@H](Cl)O[C@]2(CCO)NNC[C@H]12: 3.6
O=[N+]([O-])[C@@H]1C[C@@H](Cl)O[C@@]2(CCO)NNC[C@@H]12: 0.0

### C7H12ClNO (±0.2 kcal/mol)

C=C[C@@H](Cl)O/C=C\N(C)C: 0.8
C=C[C@@H](Cl)O/C=C/N(C)C: 0.0

### C10H15N3O4 (±0.7 kcal/mol)

C#CCc1nc(OCNO)c(O[C@@H](C)NC)o1: 96.2
CC(C)(C)/C(=N/OCCO)C(=O)c1nnco1: 60.0
COC(=O)[C@@]1([C@H](O)c2cnn[nH]2)CCO[C@@H]1C: 15.9
COc1cc(C(N)=O)cc(O)c1C[C@@H](O)NN: 0.0

### C10H14O3S (±0.2 kcal/mol)

C=C[C@@H](C#CC)OC/C=C\S(C)(=O)=O: 2.1
C=C[C@@H](C#CC)OC/C=C/S(C)(=O)=O: 0.0

### C6H7ClO3 (±0.2 kcal/mol)

O=C(O)/C=C\C(=O)CCCl: 2.9
O=C(O)/C=C/C(=O)CCCl: 0.0

### C19H27FNOPSi (±0.3 kcal/mol)

CC#Cc1ccc(O[P@@](C)[C@H](F)[Si](C)(C)C)n1C#CC1CCCC1: 0.7
CC#Cc1ccc(O[P@@](C)[C@@H](F)[Si](C)(C)C)n1C#CC1CCCC1: 0.0